**Calculated geometry of COC(=O)[C@H](Br)[Si@](C)(CCl)n1nnnc1[C@H](C)c1cccnn1, C12H16BrClN6O2Si (gas phase, Å, at the energy minimum)**

Rotational constants (GHz): 0.240, 0.170, 0.154

39
COC(=O)[C@H](Br)[Si@](C)(CCl)n1nnnc1[C@H](C)c1cccnn1 C12H16BrClN6O2Si
N 1.7726 -0.7780 -3.5867
C -2.8802 1.8287 -1.5199
Br 1.6085 -2.5506 1.1505
H 0.3812 0.4306 5.1389
H 3.6258 1.0599 1.1168
N -2.2016 -0.1967 0.2128
C -3.2424 1.8137 -0.1713
C 3.3801 0.6121 0.1549
O 1.4482 0.9721 2.8254
H -0.4542 1.8772 0.2240
C -2.1505 0.7622 -1.9851
H 3.8946 -0.3429 0.0599
N 0.5349 -1.3092 -3.3939
H 3.7249 1.2645 -0.6458
N -2.9120 0.8392 0.6682
H -1.8087 0.6959 -3.0091
H -1.3201 -3.2537 -2.6651
H -3.1556 2.6561 -2.1566
H -0.8145 -2.0186 -0.5678
C -1.8834 -2.3649 -2.3931
C -1.0495 -1.4674 -1.4793
H -2.7935 -2.6598 -1.8742
Si 1.5606 0.3892 0.0275
Cl 0.8069 2.8647 -1.5095
H 2.0677 -0.1205 5.1284
H -3.8133 2.6193 0.2687
H -2.1473 -1.8451 -3.3117
C 0.6121 2.0073 0.0515
C 0.8420 -0.7705 1.3349
C 1.0909 -0.1793 2.6977
H 0.7801 -1.2167 5.7062
H 1.0060 2.6509 0.8339
O 0.8388 -0.9998 3.7044
H -0.2385 -0.8947 1.2237
C 0.2318 -1.0680 -2.1401
N 1.2502 -0.3975 -1.5492
C -1.8347 -0.2457 -1.0665
C 1.0329 -0.4283 5.0082
N 2.2095 -0.2359 -2.5121